Electron affinities of radicals (computed, gas phase, 298.15 K, machine-learned potential, ±0.6 kcal/mol)

radical	anion	electron affinity (kcal/mol)
CCc1cccc2c1[N]C(C#N)=C2	CCc1cccc2cc(C#N)[n-]c12	73.5
[CH2]C(=O)c1cc2cccc(CC)c2[nH]1	[CH2-]C(=O)c1cc2cccc(CC)c2[nH]1	53.4
CCc1cccc2c1[N]C(C(C)=O)=C2	CCc1cccc2cc(C(C)=O)[n-]c12	66.6
CCc1cccc2c1[N]C(C(C)C)=C2	CCc1cccc2cc(C(C)C)[n-]c12	56.7
CCc1cccc2c1[N]C(CN)=C2	CCc1cccc2cc(CN)[n-]c12	59.2
CCc1cccc2c1[N]C(F)=C2	CCc1cccc2cc(F)[n-]c12	61.1
CCc1cccc2c1[N]C(SC)=C2	CCc1cccc2cc(SC)[n-]c12	60.4
CCc1cccc2c1[N]C([N+](=O)[O-])=C2	CCc1cccc2cc([N+](=O)[O-])[n-]c12	75.7
CN(C)C1=Cc2cccc(-c3ccccc3)c2[N]1	CN(C)c1cc2cccc(-c3ccccc3)c2[n-]1	53.2
CN(C)C1=Cc2cccc(CN)c2[N]1	CN(C)c1cc2cccc(CN)c2[n-]1	52.4
CN(C)C1=Cc2cccc(CO)c2[N]1	CN(C)c1cc2cccc(CO)c2[n-]1	54.9
CN(C)C1=Cc2cccc(N(C)C)c2[N]1	CN(C)c1cc2cccc(N(C)C)c2[n-]1	49.2
CN(C)c1cc2cccc([O])c2[nH]1	CN(C)c1cc2cccc([O-])c2[nH]1	46.4
CN(C)C1=Cc2cccc(O)c2[N]1	CN(C)c1cc2cccc(O)c2[n-]1	52.0